Geometry and vibrations of C=C[C@@H](O/C=C\C=O)OC(C)=O, C8H10O4 (calculated, gas phase, Å, at the energy minimum):

Frequencies (harmonic, cm-1): 22, 33, 70, 81, 92, 105, 116, 147, 204, 250, 290, 345, 395, 419, 453, 518, 581, 608, 654, 680, 742, 793, 922, 964, 968, 971, 1006, 1010, 1022, 1044, 1049, 1073, 1087, 1172, 1180, 1256, 1283, 1317, 1361, 1389, 1410, 1422, 1455, 1467, 1480, 1487, 1684, 1705, 1736, 1807, 2971, 3068, 3072, 3145, 3165, 3185, 3188, 3193, 3223, 3261
Zero-point energy: 106.9 kcal/mol
Entropy at 298.15 K (vibrations below 60 cm^-1 counted as 60): 484.1 J/(mol K)
Rotational constants (GHz): 1.177, 0.560, 0.426

22
C8H10O4
C 2.40 -1.79 0.51
C 1.10 -2.01 0.40
C 0.06 -0.94 0.42
O 0.67 0.32 0.31
C 0.14 1.33 1.05
C 0.65 2.57 1.01
C 1.80 2.94 0.18
O 2.27 4.06 0.16
O -0.77 -1.16 -0.71
C -2.03 -0.66 -0.64
C -2.78 -0.90 -1.91
O -2.45 -0.08 0.33
H 3.10 -2.61 0.51
H 2.80 -0.79 0.60
H 0.70 -3.02 0.31
H -0.56 -0.97 1.32
H -0.72 1.08 1.65
H 0.20 3.34 1.61
H 2.24 2.14 -0.43
H -2.38 -0.23 -2.68
H -3.83 -0.69 -1.76
H -2.62 -1.92 -2.25